## Calculated conformers (gas phase, atoms numbered as in the SMILES, hydrogens last, ±0.004 eV)

### COCNC(=O)NCOC

conformer: shape | ΔE (eV)
- 1: C1-O2-C3-N4 66°; O2-C3-N4-C5 75°; C3-N4-C5-O6 158°; N4-C5-N7-C8 178°; C5-N7-C8-O9 -104°; hydrogen bond N7-H···O2 2.17 Å | 0.000
- 2: C1-O2-C3-N4 176°; O2-C3-N4-C5 -91°; C3-N4-C5-O6 -15°; N4-C5-N7-C8 -30°; C5-N7-C8-O9 77°; hydrogen bond N4-H···O9 2.15 Å | 0.074
- 3: C1-O2-C3-N4 -178°; O2-C3-N4-C5 74°; C3-N4-C5-O6 164°; N4-C5-N7-C8 180°; C5-N7-C8-O9 -107°; hydrogen bond N7-H···O2 2.19 Å | 0.079
- 4: C1-O2-C3-N4 -178°; O2-C3-N4-C5 79°; C3-N4-C5-O6 157°; N4-C5-N7-C8 172°; C5-N7-C8-O9 -100°; hydrogen bond N7-H···O2 2.18 Å | 0.157

### C=C/C=C(/CF)C(=O)N(C)C

- 1: C1-C2-C3-C4 178°; C3-C4-C5-F6 117°; C3-C4-C7-O8 112°; C4-C7-N9-C10 -14° | 0.000
- 2: C1-C2-C3-C4 177°; C3-C4-C5-F6 4°; C3-C4-C7-O8 119°; C4-C7-N9-C10 -14° | 0.036
- 3: C1-C2-C3-C4 -35°; C3-C4-C5-F6 118°; C3-C4-C7-O8 105°; C4-C7-N9-C10 176° | 0.104
- 4: C1-C2-C3-C4 177°; C3-C4-C5-F6 -120°; C3-C4-C7-O8 62°; C4-C7-N9-C10 17° | 0.135

### C=C/C=C(\CF)C(=O)N(C)C

- 1: C1-C2-C3-C4 179°; C3-C4-C5-F6 112°; C3-C4-C7-O8 124°; C4-C7-N9-C10 -22° | 0.000
- 2: C1-C2-C3-C4 -38°; C3-C4-C5-F6 92°; C3-C4-C7-O8 127°; C4-C7-N9-C10 175° | 0.092
- 3: C1-C2-C3-C4 -43°; C3-C4-C5-F6 -129°; C3-C4-C7-O8 -116°; C4-C7-N9-C10 -177° | 0.125
- 4: C1-C2-C3-C4 43°; C3-C4-C5-F6 130°; C3-C4-C7-O8 113°; C4-C7-N9-C10 -22° | 0.126

### CN(C)CC#CCF

- 1: C1-N2-C4-C5 62° | 0.000
- 2: C1-N2-C4-C5 -174° | 0.029

### NCCOC(=O)[C@@H](O)C(F)(F)F

- 1: H13-N1-C2-C3 -56°; N1-C2-C3-O4 62°; C2-C3-O4-C5 -175°; C3-O4-C5-O6 -3°; O4-C5-C7-O8 170°; hydrogen bond O8-H···O6 2.05 Å | 0.000
- 2: H13-N1-C2-C3 -173°; N1-C2-C3-O4 -64°; C2-C3-O4-C5 179°; C3-O4-C5-O6 -1°; O4-C5-C7-O8 169°; hydrogen bond O8-H···O6 2.05 Å | 0.002
- 3: H13-N1-C2-C3 -58°; N1-C2-C3-O4 61°; C2-C3-O4-C5 86°; C3-O4-C5-O6 -2°; O4-C5-C7-O8 168°; hydrogen bond O8-H···O6 2.05 Å | 0.041
- 4: H13-N1-C2-C3 -59°; N1-C2-C3-O4 178°; C2-C3-O4-C5 83°; C3-O4-C5-O6 -2°; O4-C5-C7-O8 167°; hydrogen bond O8-H···O6 2.06 Å | 0.054
- 5: H13-N1-C2-C3 -167°; N1-C2-C3-O4 -179°; C2-C3-O4-C5 176°; C3-O4-C5-O6 -3°; O4-C5-C7-O8 167°; hydrogen bond O8-H···O6 2.05 Å | 0.058

### O=C(O[C@@H](C(=O)c1ccccc1)C1CSCSC1)c1nnns1

- 1: O1-C2-O3-C4 6°; C2-O3-C4-C5 68°; O3-C4-C5-O6 12°; C4-C5-C7-C8 15°; O3-C4-C13-C14 65°; C4 on C13 equatorial | 0.000
- 2: O1-C2-O3-C4 8°; C2-O3-C4-C5 69°; O3-C4-C5-O6 14°; C4-C5-C7-C8 13°; O3-C4-C13-C14 66°; C4 on C13 equatorial | 0.050
- 3: O1-C2-O3-C4 4°; C2-O3-C4-C5 65°; O3-C4-C5-O6 28°; C4-C5-C7-C8 -152°; O3-C4-C13-C14 -62°; C4 on C13 equatorial | 0.074
- 4: O1-C2-O3-C4 1°; C2-O3-C4-C5 120°; O3-C4-C5-O6 -141°; C4-C5-C7-C8 6°; O3-C4-C13-C14 178°; C4 on C13 equatorial | 0.125
- 5: O1-C2-O3-C4 3°; C2-O3-C4-C5 63°; O3-C4-C5-O6 -150°; C4-C5-C7-C8 24°; O3-C4-C13-C14 -180°; C4 on C13 equatorial | 0.131